## Calculated reaction enthalpies from bond strengths (isolated molecules, 298.15 K, bond dissociation enthalpies in kJ/mol, ±2 kJ/mol)

CC(C)N1CCOC(CN)C1 + hydrogen peroxide (OO) -> 2-propanol (CC(C)O) + NCC1CN(O)CCO1; broken C-N in CC(C)N1CCOC(CN)C1 327.6, O-O in hydrogen peroxide (OO) 209.5; formed C-O in 2-propanol (CC(C)O) 398.9, N-O in NCC1CN(O)CCO1 262.6; ΔH 537.1 - 661.5 = -124.4 kJ/mol

CSCCCSC + hydrogen chloride (Cl) -> CSCC(Cl)CSC + hydrogen ([H][H]); broken C-H in CSCCCSC 404.3, Cl-H in hydrogen chloride (Cl) 431.1; formed C-Cl in CSCC(Cl)CSC 342.1, H-H in hydrogen ([H][H]) 435.4; ΔH 835.4 - 777.5 = 57.9 kJ/mol

CC(C)(C)CCc1ccccc1 + hydrogen fluoride (F) -> CC(C)(C)CCF + benzene (c1ccccc1); broken C-C in CC(C)(C)CCc1ccccc1 427.6, F-H in hydrogen fluoride (F) 570.3; formed C-F in CC(C)(C)CCF 467.8, C-H in benzene (c1ccccc1) 471.0; ΔH 997.9 - 938.8 = 59.1 kJ/mol

CSc1nc(NC(C)=O)co1 + hydrogen sulfide (S) -> CC(=O)S + CSc1nc(N)co1; broken C-N in CSc1nc(NC(C)=O)co1 340.2, S-H in hydrogen sulfide (S) 380.5; formed C-S in CC(=O)S 310.1, N-H in CSc1nc(N)co1 359.5; ΔH 720.7 - 669.6 = 51.1 kJ/mol

CC(=O)OCPc1ccc(F)cc1 + hydrogen bromide (Br) -> CC(=O)Br + OCPc1ccc(F)cc1; broken C-O in CC(=O)OCPc1ccc(F)cc1 388.2, Br-H in hydrogen bromide (Br) 364.7; formed C-Br in CC(=O)Br 290.0, O-H in OCPc1ccc(F)cc1 411.6; ΔH 752.9 - 701.6 = 51.3 kJ/mol

C=COCC=COC(C)=O + hydrogen peroxide (OO) -> CC(=O)OC=CO + C=COCO; broken C-C in C=COCC=COC(C)=O 424.8, O-O in hydrogen peroxide (OO) 209.5; formed C-O in CC(=O)OC=CO 464.6, C-O in C=COCO 410.0; ΔH 634.3 - 874.6 = -240.3 kJ/mol